# Calculated reaction thermochemistry (gas phase, 298.15 K, machine-learned potential, ±0.04 eV)

| reaction | type | ΔH (eV) |
| --- | --- | --- |
| NC(=O)CC(=O)Nc1cccc(C(N)=O)c1 + O[N+](=O)[O-] (nitric acid) = NC(=O)CC(=O)Nc1ccc([N+](=O)[O-])c(C(N)=O)c1 + O (water) | nitration of the aromatic ring with nitric acid | -0.992 |
| NC(=O)CC(=O)Nc1cccc(C(N)=O)c1 + ClCl (chlorine) = NC(=O)CC(=O)Nc1ccc(Cl)c(C(N)=O)c1 + Cl (hydrogen chloride) | chlorination of the aromatic ring | -1.080 |
| NC(=O)CC(=O)Nc1cccc(C(N)=O)c1 + O[N+](=O)[O-] (nitric acid) = NC(=O)CC(=O)Nc1cc(C(N)=O)cc([N+](=O)[O-])c1 + O (water) | nitration of the aromatic ring with nitric acid | -1.207 |
| NC(=O)CC(=O)Nc1cccc(C(N)=O)c1 + O (water) = NC(=O)CC(=O)O + NC(=O)c1cccc(N)c1 | hydrolysis of the C(=O)-N bond | 0.258 |
| NC(=O)CC(=O)Nc1cccc(C2CC2)c1 + ClCl (chlorine) = NC(=O)CC(=O)Nc1cccc(C2CC2)c1Cl + Cl (hydrogen chloride) | chlorination of the aromatic ring | -1.227 |
| NC(=O)CC(=O)Nc1cccc(C2CC2)c1 + O[N+](=O)[O-] (nitric acid) = NC(=O)CC(=O)Nc1ccc([N+](=O)[O-])c(C2CC2)c1 + O (water) | nitration of the aromatic ring with nitric acid | -1.225 |
| NC(=O)CC(=O)Nc1cccc(C2CC2)c1 + ClCl (chlorine) = NC(=O)C(Cl)C(=O)Nc1cccc(C2CC2)c1 + Cl (hydrogen chloride) | chlorination of a saturated carbon | -1.044 |
| NC(=O)CC(=O)Nc1cccc(C2CC2)c1 + O[N+](=O)[O-] (nitric acid) = NC(=O)CC(=O)Nc1cccc(C2CC2)c1[N+](=O)[O-] + O (water) | nitration of the aromatic ring with nitric acid | -1.120 |